Heats of reaction, calculated (isolated molecules, 298.15 K, ±3 kJ/mol)

{"reaction": "CC(=O)CC(=O)C(F)F + C#N ⇌ CC(=O)CC(O)(C#N)C(F)F", "type": "addition of hydrogen cyanide to the carbonyl group", "reaction_enthalpy_kj_per_mol": -69.2, "delta_g_kj_per_mol": -18.9}
{"reaction": "CC(=O)CC(=O)C(F)F + ClCl ⇌ CC(=O)C(Cl)C(=O)C(F)F + Cl", "type": "chlorination of a saturated carbon", "reaction_enthalpy_kj_per_mol": -97.1, "delta_g_kj_per_mol": -93.8}
{"reaction": "CC(=O)CC(=O)C(F)F + ClCl ⇌ O=C(CCl)CC(=O)C(F)F + Cl", "type": "chlorination of a saturated carbon", "reaction_enthalpy_kj_per_mol": -104.2, "delta_g_kj_per_mol": -100.4}
{"reaction": "CC(=O)CC(=O)C(F)F + CN ⇌ CN=C(CC(C)=O)C(F)F + O", "type": "imine formation with methylamine", "reaction_enthalpy_kj_per_mol": -24.2, "delta_g_kj_per_mol": -18.2}